Bond dissociation enthalpy by substituent, calculated (gas phase, 298.15 K, from a machine-learned potential, ±2 kJ/mol)

substituent	molecule	product	bond dissociation enthalpy (kJ/mol)
tert-butyl	CCCCC(C)C(C)(C)C	[CH2]C(CCCC)C(C)(C)C + [H]	418
nitro	CCCCC(C)[N+](=O)[O-]	[CH2]C(CCCC)[N+](=O)[O-] + [H]	431
nitrooxy	CCCCC(C)O[N+](=O)[O-]	[CH2]C(CCCC)O[N+](=O)[O-] + [H]	431
cyano	CCCCC(C)C#N	[CH2]C(C#N)CCCC + [H]	431
carbamoyl	CCCCC(C)C(N)=O	[CH2]C(CCCC)C(N)=O + [H]	427
mercapto	CCCCC(C)S	[CH2]C(S)CCCC + [H]	421
acetyl	CCCCC(C)C(C)=O	[CH2]C(CCCC)C(C)=O + [H]	424
vinyl	C=CC(C)CCCC	[CH2]C(C=C)CCCC + [H]	426
methoxycarbonyl	CCCCC(C)C(=O)OC	[CH2]C(CCCC)C(=O)OC + [H]	427
bromo	CCCCC(C)Br	[CH2]C(Br)CCCC + [H]	417
aminomethyl	CCCCC(C)CN	[CH2]C(CN)CCCC + [H]	423
hydroxy	CCCCC(C)O	[CH2]C(O)CCCC + [H]	429

substituent	molecule	product	bond dissociation enthalpy (kJ/mol)
difluoromethyl	FC(F)CBc1cccs1	FC(F)[CH]Bc1cccs1 + [H]	398
H	CBc1cccs1	[CH2]Bc1cccs1 + [H]	397
methylsulfonyl	CS(=O)(=O)CBc1cccs1	CS(=O)(=O)[CH]Bc1cccs1 + [H]	399
phenyl	B(Cc1ccccc1)c1cccs1	B([CH]c1ccccc1)c1cccs1 + [H]	341
4-methylphenyl	Cc1ccc(CBc2cccs2)cc1	Cc1ccc([CH]Bc2cccs2)cc1 + [H]	338
4-fluorophenyl	Fc1ccc(CBc2cccs2)cc1	Fc1ccc([CH]Bc2cccs2)cc1 + [H]	355
acetyl	CC(=O)CBc1cccs1	CC(=O)[CH]Bc1cccs1 + [H]	378
4-chlorophenyl	Clc1ccc(CBc2cccs2)cc1	Clc1ccc([CH]Bc2cccs2)cc1 + [H]	356
benzyl	B(CCc1ccccc1)c1cccs1	B([CH]Cc1ccccc1)c1cccs1 + [H]	376